# Conformers, computed (isolated molecules, atoms numbered as in the SMILES, hydrogens last, from a machine-learned potential, ±0.004 eV)

## C[C@H]1S[C@H](OCC[Si](C)(C)CBr)CCN1[Si](C)(C)C

conformer: shape, relative energy (eV)
- 1: S3-C4-O5-C6 70°; C4-O5-C6-C7 170°; O5-C6-C7-Si8 -51°; C6-C7-Si8-C9 85°; C7-Si8-C11-Br12 -179°; C1 on C2 axial; O5 on C4 equatorial; Si16 on N15 axial, 0.000
- 2: S3-C4-O5-C6 72°; C4-O5-C6-C7 -180°; O5-C6-C7-Si8 56°; C6-C7-Si8-C9 -77°; C7-Si8-C11-Br12 62°, 0.001
- 3: S3-C4-O5-C6 157°; C4-O5-C6-C7 179°; O5-C6-C7-Si8 -49°; C6-C7-Si8-C9 -157°; C7-Si8-C11-Br12 -55°; C1 on C2 axial; O5 on C4 equatorial; Si16 on N15 axial, 0.027
- 4: S3-C4-O5-C6 67°; C4-O5-C6-C7 172°; O5-C6-C7-Si8 -70°; C6-C7-Si8-C9 154°; C7-Si8-C11-Br12 -77°, 0.028
- 5: S3-C4-O5-C6 -74°; C4-O5-C6-C7 168°; O5-C6-C7-Si8 -60°; C6-C7-Si8-C9 76°; C7-Si8-C11-Br12 61°; C1 on C2 axial; O5 on C4 equatorial; Si16 on N15 axial, 0.050

## OCCc1ccc(OC[C@]23CCCN[C@@H]2CCSCCC3)cc1

- 1: H24-O1-C2-C3 -58°; O1-C2-C3-C4 62°; C2-C3-C4-C5 81°; C6-C7-O8-C9 -1°; C7-O8-C9-C10 -178°; C9 on C10 axial; C21 on C10 equatorial; C16 on C15 equatorial, 0.000
- 2: H24-O1-C2-C3 179°; O1-C2-C3-C4 -179°; C2-C3-C4-C5 -97°; C6-C7-O8-C9 -4°; C7-O8-C9-C10 -178°; C9 on C10 axial; C21 on C10 equatorial; C16 on C15 equatorial, 0.010
- 3: H24-O1-C2-C3 64°; O1-C2-C3-C4 178°; C2-C3-C4-C5 87°; C6-C7-O8-C9 179°; C7-O8-C9-C10 -179°; C9 on C10 axial; C21 on C10 equatorial; C16 on C15 equatorial, 0.074
- 4: H24-O1-C2-C3 64°; O1-C2-C3-C4 177°; C2-C3-C4-C5 -84°; C6-C7-O8-C9 180°; C7-O8-C9-C10 -177°; C9 on C10 axial; C21 on C10 equatorial; C16 on C15 equatorial, 0.075
- 5: H24-O1-C2-C3 -61°; O1-C2-C3-C4 -71°; C2-C3-C4-C5 -160°; C6-C7-O8-C9 -2°; C7-O8-C9-C10 180°; C9 on C10 axial; C21 on C10 equatorial; C16 on C15 equatorial, 0.126

## C=C[C@H]([SiH3])S/C=C\P(C)C

- 1: C1-C2-C3-Si4 -116°; C2-C3-S5-C6 -64°; C3-S5-C6-C7 -173°; C6-C7-P8-C9 -86°, 0.000
- 2: C1-C2-C3-Si4 109°; C2-C3-S5-C6 -68°; C3-S5-C6-C7 172°; C6-C7-P8-C9 -151°, 0.018
- 3: C1-C2-C3-Si4 111°; C2-C3-S5-C6 -68°; C3-S5-C6-C7 -175°; C6-C7-P8-C9 -85°, 0.023
- 4: C1-C2-C3-Si4 10°; C2-C3-S5-C6 64°; C3-S5-C6-C7 161°; C6-C7-P8-C9 79°, 0.038
- 5: C1-C2-C3-Si4 9°; C2-C3-S5-C6 62°; C3-S5-C6-C7 166°; C6-C7-P8-C9 -81°, 0.046

## CC#C[C@H](O)/C=C/[S@](C)=O

- 1: C3-C4-O5-H15 44°; C3-C4-C6-C7 123°; C6-C7-S8-C9 118°, 0.000
- 2: C3-C4-O5-H15 -60°; C3-C4-C6-C7 -1°; C6-C7-S8-C9 118°, 0.011
- 3: C3-C4-O5-H15 -44°; C3-C4-C6-C7 -120°; C6-C7-S8-C9 117°, 0.052
- 4: C3-C4-O5-H15 33°; C3-C4-C6-C7 -119°; C6-C7-S8-C9 117°, 0.065
- 5: C3-C4-O5-H15 33°; C3-C4-C6-C7 -119°; C6-C7-S8-C9 117°, 0.065

## N#CC[C@H]1C(=O)N[C@H]1c1ccncc1

- 1: C2-C3-C4-C5 -178°; N7-C8-C9-C10 -168°, 0.000
- 2: C2-C3-C4-C5 -37°; N7-C8-C9-C10 -169°, 0.091
- 3: C2-C3-C4-C5 80°; N7-C8-C9-C10 15°, 0.104

## N#CC[C@H]1C(=O)N[C@@H]1c1ccncc1

- 1: C2-C3-C4-C5 -165°; N7-C8-C9-C10 -15°, 0.000
- 2: C2-C3-C4-C5 -58°; N7-C8-C9-C10 -29°, 0.021
- 3: C2-C3-C4-C5 79°; N7-C8-C9-C10 153°, 0.127